Bond strengths of O=C(O)CCCCCO (computed, gas phase, 298.15 K, ±2 kJ/mol):

bond	radicals formed	bond dissociation enthalpy (kJ/mol)
C-C	[CH2]CCCC(=O)O + [CH2]O	361.5
C-C	[CH2]C(=O)O + [CH2]CCCO	361.5
C-C	[CH2]CC(=O)O + [CH2]CCO	374.6
C-C	[CH2]CCC(=O)O + [CH2]CO	374.6
C-H	O=C(O)[CH]CCCCO + [H]	385.9
C-H	O=C(O)CCCC[CH]O + [H]	390.2
C-C	O=[C]O + [CH2]CCCCO	391.0
C-O	[CH2]CCCCC(=O)O + [OH]	394.3
C-H	O=C(O)C[CH]CCCO + [H]	405.7
C-H	O=C(O)CCC[CH]CO + [H]	406.7
C-H	O=C(O)CC[CH]CCO + [H]	410.1
O-H	[O]CCCCCC(=O)O + [H]	439.1
O-H	[O]C(=O)CCCCCO + [H]	458.0
C-O	O=[C]CCCCCO + [OH]	458.2